Distorted molecules: computed positions (Å) and forces (eV/Å, ±0.009); atoms in the order of the SMILES, hydrogens last

C=CO[C@H](/C=C\C(=O)OC)C1CCC1

Energy above the relaxed shape: 0.539 eV

C1: at (-0.545, 2.538, -1.869); force (-0.476, -0.377, -0.327)
C2: at (0.589, 2.638, -1.192); force (0.966, -0.537, 1.747)
O3: at (1.097, 1.735, -0.251); force (-0.494, 0.495, -1.033)
C4: at (0.399, 0.477, -0.100); force (-0.143, 0.740, -1.513)
C5: at (-0.845, 0.744, 0.689); force (2.319, 2.239, 0.968)
C6: at (-1.960, 0.094, 0.768); force (-0.402, -2.446, -1.709)
C7: at (-2.171, -1.122, -0.084); force (-0.107, 1.051, 1.289)
O8: at (-1.388, -1.676, -0.794); force (1.180, -0.286, -0.873)
O9: at (-3.392, -1.555, 0.100); force (-1.800, -1.235, -0.560)
C10: at (-3.734, -2.714, -0.733); force (-2.109, 1.388, 0.655)
C11: at (1.347, -0.442, 0.605); force (-1.027, -2.470, -0.668)
C12: at (2.719, -0.636, -0.089); force (0.381, 1.146, -0.643)
C13: at (3.369, 0.228, 1.067); force (0.039, -1.473, -0.355)
C14: at (2.049, 0.068, 1.829); force (0.249, -0.378, 2.377)
H15: at (-1.205, 1.664, -1.807); force (0.353, 0.542, -0.050)
H16: at (-0.812, 3.354, -2.525); force (-0.036, -0.114, -0.014)
H17: at (1.255, 3.506, -1.183); force (-0.404, -0.294, -0.308)
H18: at (0.163, 0.085, -1.126); force (0.240, 0.179, 0.958)
H19: at (-0.713, 1.624, 1.342); force (-0.134, -0.382, -0.325)
H20: at (-2.736, 0.359, 1.404); force (-1.191, 0.474, 0.941)
H21: at (-3.609, -2.472, -1.777); force (0.232, 0.008, -0.149)
H22: at (-3.162, -3.544, -0.438); force (0.781, -0.976, 0.224)
H23: at (-4.825, -2.895, -0.530); force (1.182, 0.189, -0.128)
H24: at (0.759, -1.408, 0.732); force (0.765, 1.086, -0.042)
H25: at (2.810, -0.181, -1.110); force (-0.102, -0.533, 0.834)
H26: at (3.058, -1.670, -0.106); force (-0.050, 0.071, 0.018)
H27: at (4.264, -0.222, 1.520); force (-0.285, 0.324, -0.083)
H28: at (3.546, 1.238, 0.759); force (0.157, 0.465, -0.127)
H29: at (1.656, 0.965, 2.285); force (-0.151, 0.338, 0.036)
H30: at (2.089, -0.697, 2.670); force (0.067, 0.766, -1.142)

COC(=O)[C@H](O)/C=C/Cc1ccccc1

Energy above the relaxed shape: 0.544 eV

C1: at (0.256, 3.252, 3.129); force (0.187, -1.377, -0.905)
O2: at (-0.176, 1.863, 3.042); force (0.350, 0.413, -0.139)
C3: at (0.809, 0.988, 2.815); force (-2.520, -1.237, 1.174)
O4: at (1.962, 1.200, 2.736); force (2.482, 1.330, -0.435)
C5: at (0.294, -0.442, 2.804); force (0.499, -0.456, -2.185)
O6: at (1.417, -1.323, 2.674); force (-1.371, 0.318, 0.347)
C7: at (-0.659, -0.575, 1.615); force (-0.345, -0.900, -1.244)
C8: at (-0.451, -1.397, 0.533); force (0.812, 1.431, 2.590)
C9: at (-1.367, -1.525, -0.607); force (-1.472, 2.819, 0.185)
C10: at (-0.742, -1.034, -1.877); force (0.459, -0.736, -0.348)
C11: at (-0.543, 0.311, -2.149); force (-0.849, 0.306, 0.539)
C12: at (0.052, 0.727, -3.334); force (-0.816, 0.874, 1.596)
C13: at (0.492, -0.189, -4.226); force (1.394, -1.216, -1.442)
C14: at (0.423, -1.554, -3.966); force (-1.595, -0.070, 1.404)
C15: at (-0.266, -1.973, -2.780); force (1.392, 1.684, -1.840)
H16: at (-0.632, 3.805, 3.276); force (-0.792, 0.574, 0.026)
H17: at (0.911, 3.352, 3.958); force (0.641, 0.185, 0.622)
H18: at (0.758, 3.492, 2.196); force (0.006, 0.281, 0.123)
H19: at (-0.260, -0.636, 3.696); force (-0.245, -0.169, 0.822)
H20: at (2.163, -0.728, 2.622); force (0.554, 0.221, -0.032)
H21: at (-1.581, 0.042, 1.671); force (0.638, -0.509, 0.003)
H22: at (0.505, -1.919, 0.511); force (-0.255, -0.117, -0.044)
H23: at (-1.703, -2.514, -0.702); force (-0.462, -1.409, -0.284)
H24: at (-2.275, -0.861, -0.402); force (0.947, -0.974, -0.167)
H25: at (-0.981, 1.007, -1.424); force (0.447, 0.046, -0.370)
H26: at (0.148, 1.779, -3.510); force (0.075, 0.338, -0.208)
H27: at (1.001, 0.144, -5.123); force (-0.138, -0.013, -0.034)
H28: at (0.753, -2.281, -4.687); force (0.198, -0.093, -0.041)
H29: at (-0.357, -2.990, -2.576); force (-0.218, -1.544, 0.288)